Calculated length of the C-C bond by substituent (isolated molecules)

| substituent | molecule | length of the C-C bond (Å) |
| --- | --- | --- |
| hydroxymethyl | O=CCNC(=O)CCO | 1.506 |
| carbamoyl | NC(=O)CC(=O)NCC=O | 1.512 |
| methoxy | COCC(=O)NCC=O | 1.513 |
| aminomethyl | NCCC(=O)NCC=O | 1.515 |
| acetamido | CC(=O)NCC(=O)NCC=O | 1.516 |
| methylsulfonyl | CS(=O)(=O)CC(=O)NCC=O | 1.520 |
| vinyl | C=CCC(=O)NCC=O | 1.522 |
| nitroamino | O=CCNC(=O)CN[N+](=O)[O-] | 1.523 |